# Reaction enthalpies from bond strengths (calculated, isolated molecules, 298.15 K, bond dissociation enthalpies in kJ/mol, ±1.8 kJ/mol)

CC(O)N=O + N (ammonia) → NC(O)N=O + C (methane): ΔH 15.7 kJ/mol
  broken: C-C in CC(O)N=O 270.1, N-H in N (ammonia) 448.6
  formed: C-N in NC(O)N=O 265.0, C-H in C (methane) 438.0